Computed geometry and vibrations (gas phase, Å, at the energy minimum)

O=C(/C=C/[C@@H](O)c1ccncc1)C(F)F, C10H9F2NO2:

24
C10H9F2NO2
H -0.90 1.21 4.92
H -1.88 -3.03 -1.92
H -0.49 1.47 -1.08
N -0.04 -2.95 -2.83
C 0.27 -0.45 -1.60
C -0.08 0.86 2.93
C -1.14 1.41 3.87
O 1.56 1.54 -1.42
C -0.89 -1.20 -1.41
C 1.06 -2.22 -2.99
H -1.18 1.66 1.20
C 1.27 -0.97 -2.40
H -1.70 -0.84 -0.79
H 1.67 2.36 -0.95
O 0.87 0.26 3.39
F -2.34 0.86 3.57
C 0.42 0.88 -0.90
H 2.18 -0.42 -2.58
C -0.29 1.11 1.49
C -0.99 -2.43 -2.05
C 0.58 0.67 0.58
H 1.83 -2.65 -3.63
H 1.46 0.12 0.90
F -1.25 2.75 3.68

Harmonic vibrations (cm^-1): 17, 21, 38, 54, 97, 123, 149, 200, 229, 248, 300, 317, 346, 382, 393, 424, 485, 539, 594, 628, 676, 700, 737, 757, 813, 838, 885, 891, 919, 983, 1006, 1008, 1013, 1080, 1091, 1103, 1111, 1128, 1141, 1204, 1209, 1228, 1244, 1278, 1289, 1320, 1363, 1372, 1379, 1393, 1412, 1443, 1531, 1613, 1647, 1686, 1771, 3016, 3138, 3168, 3173, 3176, 3183, 3190, 3228, 3840
Zero-point energy: 466 kJ/mol
Entropy at 298.15 K (vibrations below 60 cm^-1 counted as 60): 500.6 J/(mol K)
Rotational constants (GHz): 1.195, 0.255, 0.233

CC(=O)C[C@@H]1CN1c1ccccc1, C11H13NO:

26
C11H13NO
C 1.28 -2.34 -0.65
O -0.91 2.45 -0.23
H 2.13 -2.24 -3.93
H -1.55 3.66 2.62
C -1.29 1.10 1.70
N 0.23 -0.64 0.73
C -0.78 3.60 1.85
H -0.78 4.50 1.25
H -0.65 1.01 2.58
H -2.32 1.16 2.07
C -0.98 2.39 0.98
C 0.63 -0.24 -1.64
H -0.66 -1.54 2.48
C -1.12 -0.11 0.83
C -0.79 -1.44 1.41
H 1.33 -2.99 0.22
H 1.10 -0.00 -3.71
C 1.15 -0.66 -2.85
H 0.18 0.74 -1.53
C 1.79 -2.76 -1.87
H 0.18 3.51 2.36
H -1.69 -0.12 -0.09
C 0.69 -1.08 -0.53
H -1.15 -2.31 0.88
H 2.24 -3.74 -1.96
C 1.73 -1.92 -2.98

Harmonic vibrations (cm^-1): 38, 48, 78, 92, 124, 132, 181, 285, 306, 358, 403, 416, 460, 492, 505, 567, 614, 624, 709, 737, 776, 827, 840, 853, 866, 925, 930, 969, 987, 989, 1003, 1018, 1044, 1048, 1084, 1104, 1126, 1146, 1157, 1170, 1193, 1196, 1231, 1257, 1319, 1328, 1356, 1358, 1398, 1441, 1463, 1475, 1486, 1488, 1516, 1533, 1633, 1650, 1774, 3027, 3044, 3082, 3114, 3116, 3156, 3165, 3177, 3184, 3192, 3199, 3208, 3210
Zero-point energy: 568 kJ/mol
Entropy at 298.15 K (vibrations below 60 cm^-1 counted as 60): 459.8 J/(mol K)
Rotational constants (GHz): 1.712, 0.456, 0.379

O=C(O)C[C@@H]1C[C@H]1[C@@H]1CO1, C7H10O3:

20
C7H10O3
C 2.36 0.78 0.61
C -1.65 0.01 -0.64
H 0.88 -2.36 -0.98
H 1.67 1.52 0.23
C 0.41 -0.90 0.62
C 0.06 -1.93 -0.42
C -1.75 1.47 -0.27
H -0.21 -0.88 1.51
H 3.22 1.14 1.16
O 2.63 -0.31 -0.29
H -2.14 -0.12 -1.61
H 0.43 0.02 -1.36
C -0.23 -0.47 -0.66
C 1.84 -0.56 0.87
H -0.76 -2.59 -0.22
H 2.35 -1.17 1.62
O -0.83 2.21 -0.04
H -3.01 2.82 0.00
H -2.25 -0.55 0.08
O -3.03 1.88 -0.23

Harmonic vibrations (cm^-1): 39, 70, 79, 135, 186, 226, 304, 363, 426, 498, 524, 582, 642, 657, 746, 827, 857, 881, 896, 920, 935, 996, 1019, 1063, 1095, 1118, 1122, 1138, 1152, 1173, 1174, 1184, 1228, 1258, 1287, 1304, 1351, 1406, 1430, 1463, 1466, 1521, 1533, 1815, 3047, 3087, 3116, 3127, 3142, 3152, 3182, 3219, 3237, 3773
Zero-point energy: 432 kJ/mol
Entropy at 298.15 K (vibrations below 60 cm^-1 counted as 60): 410.4 J/(mol K)
Rotational constants (GHz): 2.489, 0.833, 0.677

O=C(O)C[C@@H]1C[C@H]1[C@H]1CO1, C7H10O3:

20
C7H10O3
H 3.63 1.83 0.43
C -0.09 0.81 -1.40
H 0.98 -0.98 -0.64
H -1.47 -1.51 -1.05
O -2.63 -2.66 0.97
H 1.93 0.25 1.41
H -0.96 1.05 0.60
C 2.69 1.66 -0.09
C 1.70 0.74 0.47
H -2.56 -3.15 1.80
C -1.72 -1.67 1.03
H 0.09 1.87 -1.46
H -0.32 0.32 -2.34
H -2.74 -0.50 -0.40
O -1.00 -1.52 1.99
C -0.75 0.30 -0.15
H 2.69 1.83 -1.16
C 0.71 0.04 -0.39
C -1.72 -0.84 -0.22
O 1.53 2.15 0.59

Harmonic vibrations (cm^-1): 34, 61, 70, 113, 190, 234, 286, 357, 427, 497, 525, 579, 637, 658, 762, 822, 852, 878, 901, 925, 942, 988, 1011, 1075, 1094, 1103, 1120, 1133, 1154, 1166, 1173, 1182, 1230, 1258, 1289, 1305, 1354, 1404, 1436, 1458, 1464, 1518, 1530, 1818, 3046, 3088, 3111, 3138, 3142, 3154, 3177, 3208, 3238, 3774
Zero-point energy: 431 kJ/mol
Entropy at 298.15 K (vibrations below 60 cm^-1 counted as 60): 414.3 J/(mol K)
Rotational constants (GHz): 3.332, 0.670, 0.600

C[Si](C)(CCC(=O)[C@@H]1CCC[C@@H]2CCCC[C@H]2C1)n1cncc1Cl, C19H31ClN2OSi:

55
C19H31ClN2OSi
H -3.01 -0.33 3.69
H -3.32 2.02 3.72
H 0.68 0.30 1.88
H -2.30 -2.42 3.00
H -1.38 4.57 0.86
H -0.24 -1.08 3.46
C -0.09 -1.12 -2.95
N 1.19 -0.66 -2.75
C -2.79 -0.36 2.62
H 1.32 -3.65 -1.78
C -0.22 1.00 -3.18
H -1.49 3.57 3.11
H 4.73 -2.00 -3.69
H 3.02 -0.20 1.10
H -2.59 1.08 0.20
H 4.25 -0.52 -1.01
H -0.33 -2.16 -2.89
C -1.90 3.62 1.00
C -1.68 1.10 0.81
H -3.04 4.29 2.72
H -0.65 1.97 -3.36
C 2.07 -3.43 -2.54
N -0.95 -0.16 -3.21
H 3.78 -2.08 -0.35
C 1.29 -1.29 0.64
H -2.21 -2.00 1.32
H 3.42 -1.58 -4.79
Si 2.64 -1.67 -2.45
C -3.02 2.13 2.67
H -3.75 -0.41 2.11
H -0.08 2.49 1.18
O 1.20 -2.47 0.35
C 3.86 -1.35 -3.82
C 1.08 0.70 -2.90
H -0.72 2.55 -0.45
C -0.76 -0.03 0.33
C -0.47 -1.47 2.46
C -1.01 2.46 0.60
C 3.39 -1.17 -0.80
C 2.47 -0.46 0.19
C -2.11 0.97 2.28
C -1.98 -1.63 2.32
H -1.33 -0.86 -0.07
H -1.20 1.05 2.89
H -0.18 0.36 -0.52
H -2.78 3.64 0.36
H 2.10 0.48 -0.20
H 4.20 -0.32 -3.84
Cl 2.43 1.74 -2.73
C -2.35 3.48 2.45
H -3.94 2.07 2.08
H -0.02 -2.46 2.39
C 0.20 -0.56 1.40
H 1.68 -3.67 -3.53
H 2.92 -4.08 -2.35

Harmonic vibrations (cm^-1): 14, 23, 30, 44, 61, 71, 96, 99, 114, 117, 142, 149, 158, 182, 187, 204, 205, 215, 222, 237, 245, 254, 273, 307, 315, 337, 354, 366, 370, 397, 420, 440, 455, 507, 510, 513, 554, 568, 594, 628, 638, 659, 670, 700, 714, 724, 755, 773, 804, 811, 827, 834, 837, 846, 849, 864, 875, 880, 890, 897, 923, 931, 936, 952, 973, 992, 1012, 1031, 1050, 1071, 1074, 1082, 1092, 1106, 1113, 1119, 1129, 1140, 1146, 1150, 1170, 1211, 1211, 1219, 1232, 1238, 1249, 1261, 1274, 1279, 1289, 1294, 1298, 1302, 1306, 1310, 1323, 1337, 1350, 1361, 1367, 1373, 1373, 1380, 1384, 1386, 1389, 1392, 1400, 1412, 1418, 1443, 1458, 1461, 1464, 1467, 1477, 1482, 1488, 1488, 1490, 1492, 1494, 1497, 1506, 1530, 1545, 1760, 2983, 2991, 3002, 3008, 3014, 3016, 3016, 3020, 3026, 3031, 3032, 3033, 3039, 3046, 3050, 3051, 3058, 3062, 3069, 3072, 3077, 3083, 3086, 3093, 3107, 3110, 3113, 3133, 3149, 3260, 3265
Zero-point energy: 1252 kJ/mol
Entropy at 298.15 K (vibrations below 60 cm^-1 counted as 60): 702.5 J/(mol K)
Rotational constants (GHz): 0.338, 0.142, 0.120